**Computed enthalpies of isomers (gas phase, 298.15 K)**

C8H12F2S (±0.009 eV):

| isomer | ΔH relative to the lowest isomer listed (eV) |
| --- | --- |
| C=C[C@@H](S)C[C@@H](C=C)C(F)F | 0.000 |
| C=C[C@@H](S)C[C@H](C=C)C(F)F | 0.010 |

C9H10N2O2 (±0.02 eV):

| isomer | ΔH relative to the lowest isomer listed (eV) |
| --- | --- |
| COC(=O)c1cnnc2c1CCC2 | 0.000 |
| CNc1cc(C=O)ccc1/C=N/O | 0.903 |
| COc1ccc(/C=C/C=N/O)cn1 | 1.453 |

C8H10O (±0.008 eV):

| isomer | ΔH relative to the lowest isomer listed (eV) |
| --- | --- |
| C1=C([C@@H]2CO2)[C@H]1C1CC1 | 0.000 |
| C1=C([C@@H]2CO2)[C@@H]1C1CC1 | 0.024 |

C10H15F3OS3 (±0.012 eV):

| isomer | ΔH relative to the lowest isomer listed (eV) |
| --- | --- |
| CC(C)[C@@H]1S[C@H]2CCCS[C@]2(OC(F)(F)F)S1 | 0.000 |
| CC(C)[C@@H]1S[C@@H]2CCCS[C@@]2(OC(F)(F)F)S1 | 0.023 |
| CC(C)[C@@H]1S[C@@H]2CCCS[C@]2(OC(F)(F)F)S1 | 0.030 |
| CC(C)[C@@H]1S[C@H]2CCCS[C@@]2(OC(F)(F)F)S1 | 0.135 |

C17H25N5OS (±0.015 eV):

| isomer | ΔH relative to the lowest isomer listed (eV) |
| --- | --- |
| CCO[C@@H]1CSCCc2ccc([C@@H](C)n3cnnn3)c(CN)c2C1 | 0.000 |
| CCO[C@@H]1CSCCc2ccc([C@H](C)n3cnnn3)c(CN)c2C1 | 0.056 |

C7H13NO (±0.008 eV):

| isomer | ΔH relative to the lowest isomer listed (eV) |
| --- | --- |
| OCCC/N=C/C1CC1 | 0.000 |
| OCCC/N=C\C1CC1 | 0.131 |